Conformers (computed, gas phase, atoms numbered as in the SMILES, hydrogens last, machine-learned potential, ±0.1 kcal/mol)

O=C(OO)c1ccc(F)o1

{"conformer": "1", "shape": "O1-C2-O3-O4 0°; C2-O3-O4-H11 -1°; O1-C2-C5-C6 0°; hydrogen bond O4-H···O1 1.84 Å", "energy_above_the_lowest_kcal_per_mol": 0.00}
{"conformer": "2", "shape": "O1-C2-O3-O4 -1°; C2-O3-O4-H11 0°; O1-C2-C5-C6 178°; hydrogen bond O4-H···O1 1.84 Å", "energy_above_the_lowest_kcal_per_mol": 0.21}
{"conformer": "3", "shape": "O1-C2-O3-O4 -155°; C2-O3-O4-H11 -101°; O1-C2-C5-C6 18°", "energy_above_the_lowest_kcal_per_mol": 8.61}

CC(=O)Nc1cccc(NC(=O)CCl)c1

{"conformer": "1", "shape": "C1-C2-N4-C5 177°; C2-N4-C5-C6 3°; C8-C9-N10-C11 -175°; C9-N10-C11-O12 -1°; N10-C11-C13-Cl14 3°", "energy_above_the_lowest_kcal_per_mol": 0.00}
{"conformer": "2", "shape": "C1-C2-N4-C5 -177°; C2-N4-C5-C6 177°; C8-C9-N10-C11 0°; C9-N10-C11-O12 0°; N10-C11-C13-Cl14 0°", "energy_above_the_lowest_kcal_per_mol": 0.14}
{"conformer": "3", "shape": "C1-C2-N4-C5 177°; C2-N4-C5-C6 4°; C8-C9-N10-C11 1°; C9-N10-C11-O12 0°; N10-C11-C13-Cl14 0°", "energy_above_the_lowest_kcal_per_mol": 1.55}
{"conformer": "4", "shape": "C1-C2-N4-C5 179°; C2-N4-C5-C6 0°; C8-C9-N10-C11 -3°; C9-N10-C11-O12 0°; N10-C11-C13-Cl14 -2°", "energy_above_the_lowest_kcal_per_mol": 1.64}
{"conformer": "5", "shape": "C1-C2-N4-C5 176°; C2-N4-C5-C6 -173°; C8-C9-N10-C11 179°; C9-N10-C11-O12 0°; N10-C11-C13-Cl14 -2°", "energy_above_the_lowest_kcal_per_mol": 2.29}

O=C(N[C@H]1c2c(B(O)O)coc2[C@H]1F)c1ccc2ocnc2c1

{"conformer": "1", "shape": "O1-C2-N3-C4 5°; C2-N3-C4-C5 66°; C5-C6-B7-O8 -177°; C6-B7-O8-H26 -179°; C6-B7-O9-H27 2°; hydrogen bond O9-H···O1 1.84 Å", "energy_above_the_lowest_kcal_per_mol": 0.00}
{"conformer": "2", "shape": "O1-C2-N3-C4 -7°; C2-N3-C4-C5 142°; C5-C6-B7-O8 1°; C6-B7-O8-H26 0°; C6-B7-O9-H27 180°", "energy_above_the_lowest_kcal_per_mol": 6.16}
{"conformer": "3", "shape": "O1-C2-N3-C4 -11°; C2-N3-C4-C5 175°; C5-C6-B7-O8 -171°; C6-B7-O8-H26 4°; C6-B7-O9-H27 1°", "energy_above_the_lowest_kcal_per_mol": 9.32}
{"conformer": "4", "shape": "O1-C2-N3-C4 -8°; C2-N3-C4-C5 171°; C5-C6-B7-O8 0°; C6-B7-O8-H26 180°; C6-B7-O9-H27 180°", "energy_above_the_lowest_kcal_per_mol": 9.51}
{"conformer": "5", "shape": "O1-C2-N3-C4 -9°; C2-N3-C4-C5 155°; C5-C6-B7-O8 1°; C6-B7-O8-H26 -179°; C6-B7-O9-H27 -180°", "energy_above_the_lowest_kcal_per_mol": 9.69}

O=C(N[C@H]1c2c(B(O)O)coc2[C@@H]1F)c1ccc2ocnc2c1

{"conformer": "1", "shape": "O1-C2-N3-C4 3°; C2-N3-C4-C5 67°; C5-C6-B7-O8 -176°; C6-B7-O8-H26 180°; C6-B7-O9-H27 1°; hydrogen bond O9-H···O1 1.82 Å", "energy_above_the_lowest_kcal_per_mol": 0.00}
{"conformer": "2", "shape": "O1-C2-N3-C4 -3°; C2-N3-C4-C5 162°; C5-C6-B7-O8 179°; C6-B7-O8-H26 179°; C6-B7-O9-H27 -1°", "energy_above_the_lowest_kcal_per_mol": 5.83}
{"conformer": "3", "shape": "O1-C2-N3-C4 -2°; C2-N3-C4-C5 -174°; C5-C6-B7-O8 -174°; C6-B7-O8-H26 -179°; C6-B7-O9-H27 -178°", "energy_above_the_lowest_kcal_per_mol": 8.38}
{"conformer": "4", "shape": "O1-C2-N3-C4 -5°; C2-N3-C4-C5 178°; C5-C6-B7-O8 3°; C6-B7-O8-H26 -2°; C6-B7-O9-H27 2°", "energy_above_the_lowest_kcal_per_mol": 9.06}
{"conformer": "5", "shape": "O1-C2-N3-C4 -6°; C2-N3-C4-C5 160°; C5-C6-B7-O8 -175°; C6-B7-O8-H26 2°; C6-B7-O9-H27 -1°", "energy_above_the_lowest_kcal_per_mol": 9.15}

C#CCC[C@H](C)C(C)(C)C

{"conformer": "1", "shape": "C2-C3-C4-C5 -58°; C3-C4-C5-C6 -59°; C4-C5-C7-C8 -175°", "energy_above_the_lowest_kcal_per_mol": 0.00}
{"conformer": "2", "shape": "C2-C3-C4-C5 -173°; C3-C4-C5-C6 -60°; C4-C5-C7-C8 64°", "energy_above_the_lowest_kcal_per_mol": 0.43}
{"conformer": "3", "shape": "C2-C3-C4-C5 63°; C3-C4-C5-C6 -130°; C4-C5-C7-C8 -171°", "energy_above_the_lowest_kcal_per_mol": 1.36}
{"conformer": "4", "shape": "C2-C3-C4-C5 180°; C3-C4-C5-C6 -132°; C4-C5-C7-C8 -53°", "energy_above_the_lowest_kcal_per_mol": 1.55}
{"conformer": "5", "shape": "C2-C3-C4-C5 87°; C3-C4-C5-C6 -56°; C4-C5-C7-C8 69°", "energy_above_the_lowest_kcal_per_mol": 1.69}

NC/C=N\N

{"conformer": "1", "shape": "H6-N1-C2-C3 180°; N1-C2-C3-N4 -60°; C3-N4-N5-H11 38°; hydrogen bond N5-H···N1 2.12 Å", "energy_above_the_lowest_kcal_per_mol": 0.00}
{"conformer": "2", "shape": "H6-N1-C2-C3 -175°; N1-C2-C3-N4 -172°; C3-N4-N5-H11 -161°", "energy_above_the_lowest_kcal_per_mol": 2.11}
{"conformer": "3", "shape": "H6-N1-C2-C3 -66°; N1-C2-C3-N4 -67°; C3-N4-N5-H11 -37°", "energy_above_the_lowest_kcal_per_mol": 2.15}
{"conformer": "4", "shape": "H6-N1-C2-C3 -171°; N1-C2-C3-N4 -45°; C3-N4-N5-H11 -15°; hydrogen bond N5-H···N1 2.18 Å", "energy_above_the_lowest_kcal_per_mol": 2.96}